Vibrations, calculated (gas phase, harmonic):

COCC(OC)(OC)c1ccc(Cl)cc1, C11H15ClO3

Frequencies (harmonic, cm-1): 37, 44, 74, 102, 106, 123, 129, 146, 173, 198, 219, 250, 274, 283, 324, 336, 362, 381, 412, 419, 474, 510, 520, 639, 659, 695, 744, 777, 845, 850, 909, 971, 982, 990, 1035, 1054, 1073, 1098, 1118, 1121, 1136, 1170, 1181, 1186, 1189, 1192, 1196, 1227, 1227, 1242, 1264, 1311, 1324, 1334, 1412, 1426, 1471, 1477, 1482, 1498, 1500, 1505, 1509, 1516, 1523, 1528, 1534, 1623, 1646, 2994, 3003, 3029, 3034, 3043, 3053, 3101, 3104, 3144, 3145, 3149, 3188, 3206, 3212, 3229
Zero-point energy: 646 kJ/mol
Entropy at 298.15 K (vibrations below 60 cm^-1 counted as 60): 529.9 J/(mol K)
Rotational constants (GHz): 0.882, 0.303, 0.267

COCC(OC)(OC)c1ccc(OC)cc1, C12H18O4

Frequencies (harmonic, cm-1): 33, 46, 72, 94, 105, 109, 125, 137, 144, 180, 200, 219, 246, 262, 271, 297, 317, 341, 364, 402, 416, 426, 472, 494, 537, 600, 644, 664, 719, 762, 817, 829, 850, 910, 960, 981, 985, 1030, 1054, 1071, 1086, 1100, 1126, 1137, 1170, 1181, 1183, 1186, 1189, 1192, 1196, 1213, 1227, 1228, 1242, 1264, 1286, 1328, 1334, 1348, 1412, 1444, 1470, 1476, 1480, 1482, 1497, 1500, 1505, 1506, 1509, 1517, 1518, 1524, 1534, 1554, 1631, 1664, 2992, 3002, 3021, 3028, 3033, 3043, 3051, 3088, 3098, 3101, 3141, 3143, 3146, 3157, 3183, 3205, 3211, 3226
Zero-point energy: 757 kJ/mol
Entropy at 298.15 K (vibrations below 60 cm^-1 counted as 60): 552.0 J/(mol K)
Rotational constants (GHz): 0.848, 0.312, 0.276

COCCC(OC)(OC)C(F)F, C7H14F2O3

Frequencies (harmonic, cm-1): 47, 72, 87, 102, 113, 126, 141, 172, 199, 217, 233, 240, 286, 301, 317, 362, 383, 426, 503, 570, 634, 707, 796, 817, 977, 990, 1031, 1089, 1094, 1123, 1146, 1149, 1170, 1184, 1186, 1188, 1198, 1222, 1230, 1241, 1243, 1300, 1346, 1347, 1387, 1431, 1440, 1472, 1481, 1483, 1490, 1500, 1507, 1512, 1515, 1520, 1526, 1536, 2994, 3010, 3035, 3048, 3049, 3054, 3064, 3101, 3107, 3124, 3128, 3140, 3149, 3153
Zero-point energy: 570 kJ/mol
Entropy at 298.15 K (vibrations below 60 cm^-1 counted as 60): 494.9 J/(mol K)
Rotational constants (GHz): 1.283, 0.580, 0.494

COCCC(OC)(OC)C1CC1, C9H18O3

Frequencies (harmonic, cm-1): 30, 69, 86, 101, 121, 136, 166, 184, 196, 208, 227, 238, 284, 307, 312, 386, 388, 460, 560, 568, 611, 700, 792, 831, 836, 913, 937, 954, 989, 1011, 1057, 1074, 1084, 1100, 1123, 1133, 1140, 1171, 1180, 1184, 1188, 1188, 1200, 1209, 1221, 1229, 1237, 1257, 1271, 1327, 1395, 1424, 1435, 1463, 1465, 1468, 1476, 1480, 1499, 1499, 1509, 1513, 1516, 1520, 1527, 1531, 2983, 2990, 3025, 3027, 3031, 3042, 3061, 3095, 3100, 3115, 3136, 3136, 3139, 3149, 3153, 3190, 3239, 3251
Zero-point energy: 698 kJ/mol
Entropy at 298.15 K (vibrations below 60 cm^-1 counted as 60): 493.2 J/(mol K)
Rotational constants (GHz): 1.221, 0.660, 0.583